# Computed enthalpies of isomers (gas phase, 298.15 K)

## C6H9NO3 (±0.8 kJ/mol)

isomer: ΔH relative to the lowest isomer listed (kJ/mol)
CC(=O)N/C=C\C(=O)CO: 0.0
CC(=O)N/C=C/C(=O)CO: 23.5

## C18H32N2O2S2 (±1.4 kJ/mol)

CC(=O)[C@H]1CCS[C@H](N[C@@H]2CC[C@@H](NC[C@H]3CCCCS3)CC2)O1: 0.0
CC(=O)[C@H]1CCS[C@@H](N[C@@H]2CC[C@H](NC[C@H]3CCCCS3)CC2)O1: 20.5
CC(=O)[C@H]1CCS[C@H](N[C@@H]2CC[C@H](NC[C@H]3CCCCS3)CC2)O1: 28.7

## C6H8O3S (±1.9 kJ/mol)

CC(=O)C=C=CS(C)(=O)=O: 131.6
C=CC(=O)CC(=O)[S@](C)=O: 96.0
C[S@](=O)[C@H](C=O)/C=C/C=O: 126.1
C[S@](=O)C#CCCC(=O)O: 140.3
CS(=O)(=O)CC#C[C@H]1CO1: 262.3
CS(=O)(=O)/C=C/C=C/C=O: 94.0
C=C/C=C(\O)C(=O)[S@](C)=O: 116.8
CS(=O)(=O)C1C=COC=C1: 71.2
COC(=O)C(=C=O)CSC: 0.0
CC(=O)C1=CCCS1(=O)=O: 17.1
C=CCC(=O)C(=O)[S@](C)=O: 139.3
C#C[C@H](O)C(=O)C[S@@](C)=O: 206.4

## C15H27N5O (±1.3 kJ/mol)

CO[C@H](c1ccccn1)[C@H]1CC[C@H](CN)C[C@](N)(NN)C1: 0.0
CO[C@H](c1ccccn1)[C@H]1CC[C@H](CN)C[C@@](N)(NN)C1: 3.2
CO[C@H](c1ccccn1)[C@H]1CC[C@@H](CN)C[C@@](N)(NN)C1: 10.6
CO[C@H](c1ccccn1)[C@H]1CC[C@@H](CN)C[C@](N)(NN)C1: 18.5